## Bond lengths and angles (calculated, isolated molecules, atoms numbered as in the SMILES, hydrogens last)

### COC(=O)N(c1nnon1)[C@H]1C[C@](C)(S)C[C@@H]2CCN[C@H]21

| bond | length (Å) |
| --- | --- |
| C1-O2 | 1.431 |
| O2-C3 | 1.334 |
| C3=O4 | 1.205 |
| C3-N5 | 1.388 |
| N5-C6 | 1.384 |
| C6:N7 | 1.385 |
| N7:N8 | 1.253 |
| N8:O9 | 1.392 |
| O9:N10 | 1.354 |
| N5-C11 | 1.474 |
| C11-C12 | 1.531 |
| C12-C13 | 1.536 |
| C13-C14 | 1.523 |
| C13-S15 | 1.838 |
| C13-C16 | 1.559 |
| C16-C17 | 1.517 |
| C17-C18 | 1.521 |
| C18-C19 | 1.534 |
| C19-N20 | 1.483 |
| N20-C21 | 1.463 |
| N10:C6 | 1.301 |
| C21-C11 | 1.545 |
| C21-C17 | 1.520 |
| C1-H22 | 1.084 |
| C1-H23 | 1.087 |
| C1-H24 | 1.086 |
| C11-H25 | 1.088 |
| C12-H26 | 1.089 |
| C12-H27 | 1.092 |
| C14-H28 | 1.089 |
| C14-H29 | 1.090 |
| C14-H30 | 1.092 |
| S15-H31 | 1.340 |
| C16-H32 | 1.091 |
| C16-H33 | 1.094 |
| C17-H34 | 1.091 |
| C18-H35 | 1.089 |
| C18-H36 | 1.093 |
| C19-H37 | 1.089 |
| C19-H38 | 1.091 |
| N20-H39 | 1.009 |
| C21-H40 | 1.098 |

| angle | value (degrees) |
| --- | --- |
| C1-O2-C3 | 114.0 |
| O2-C3-O4 | 124.6 |
| O2-C3-N5 | 111.4 |
| O4-C3-N5 | 124.0 |
| C3-N5-C6 | 119.2 |
| C3-N5-C11 | 119.5 |
| C6-N5-C11 | 114.9 |
| N5-C6-N7 | 122.7 |
| N5-C6-N10 | 125.7 |
| N7-C6-N10 | 111.5 |
| C6-N7-N8 | 107.3 |
| N7-N8-O9 | 108.0 |
| N8-O9-N10 | 109.0 |
| O9-N10-C6 | 104.2 |

### COC(=O)C1(SC)CCCC1

| bond | length (Å) |
| --- | --- |
| C1-O2 | 1.431 |
| O2-C3 | 1.339 |
| C3=O4 | 1.208 |
| C3-C5 | 1.519 |
| C5-S6 | 1.817 |
| S6-C7 | 1.803 |
| C5-C8 | 1.528 |
| C8-C9 | 1.540 |
| C9-C10 | 1.549 |
| C10-C11 | 1.533 |
| C11-C5 | 1.530 |
| C1-H12 | 1.087 |
| C1-H13 | 1.087 |
| C1-H14 | 1.084 |
| C7-H15 | 1.087 |
| C7-H16 | 1.087 |
| C7-H17 | 1.087 |
| C8-H18 | 1.091 |
| C8-H19 | 1.087 |
| C9-H20 | 1.088 |
| C9-H21 | 1.089 |
| C10-H22 | 1.090 |
| C10-H23 | 1.088 |
| C11-H24 | 1.091 |
| C11-H25 | 1.086 |

| angle | value (degrees) |
| --- | --- |
| C1-O2-C3 | 114.4 |
| O2-C3-O4 | 123.1 |
| O2-C3-C5 | 112.8 |
| O4-C3-C5 | 124.0 |
| C3-C5-S6 | 106.6 |
| C3-C5-C8 | 110.5 |
| C3-C5-C11 | 112.9 |
| S6-C5-C8 | 114.8 |
| S6-C5-C11 | 110.0 |
| C8-C5-C11 | 102.2 |
| C5-S6-C7 | 101.2 |
| C5-C8-C9 | 104.0 |
| C8-C9-C10 | 105.8 |
| C9-C10-C11 | 105.4 |